Calculated electron affinities of radicals (gas phase, 298.15 K, ±2 kJ/mol):

radical: anion, electron affinity (kJ/mol)
CC(C)(C)C(C)(C)C[NH]: CC(C)(C)C(C)(C)C[NH-], 89
CC(C)(C)C(C)(C)C[O]: CC(C)(C)C(C)(C)C[O-], 198
CC(C)(C)C(C)(C)C[S]: CC(C)(C)C(C)(C)C[S-], 202
CC(C)(C)C([NH])=O: CC(C)(C)C([NH-])=O, 270